## Dumbbell cut from silicon carbide, C21H56Si20, heated, 1.5 ps at each temperature, computed

| temperature (K) | bonds left from before heating | pieces | outcome |
| --- | --- | --- | --- |
| 300 | 100% | 1 | holds its shape |
| 700 | 100% | 1 | holds its shape |
| 1100 | 100% | 1 | holds its shape |
| 1600 | 100% | 1 | holds its shape |
| 2200 | 100% | 1 | holds its shape |


## Gate cut from gold, Au38

Root-mean-square spreads of the atoms along three axes (Å): as cut 6.8 × 2.7 × 1.0, relaxed 3.9 × 2.1 × 1.5

Energy released: 21.0 eV, error not measured


## Gate cut from table salt, Na19Cl19, heated, 1.5 ps at each temperature

| temperature (K) | bonds left from before heating | pieces | outcome |
| --- | --- | --- | --- |
| 300 | 100% | 1 | bends but holds |
| 700 | 99% | 1 | bends but holds |
| 1100 | 93% | 1 | bends but holds |
| 1600 | 68% | 1 | loses its order |
| 2200 | 48% | 1 | loses its order |


## Snake cut from copper, Cu36

Root-mean-square spreads of the atoms along three axes (Å): as cut 5.8 × 1.6 × 1.3, relaxed 4.2 × 1.5 × 1.3

Energy released: 9.4 eV, error not measured

As cut (Å):
Cu (0.00, -0.00, 0.01); Cu (-0.01, 1.78, -1.80); Cu (0.03, 3.60, -0.01); Cu (1.74, 1.81, 0.04); Cu (1.83, 3.56, -1.82); Cu (3.61, 3.62, -0.03); Cu (5.40, 1.79, -0.00); Cu (5.36, 3.57, -1.82); Cu (5.37, 3.57, 1.82); Cu (5.38, 5.40, -0.01); Cu (7.15, 0.01, -0.01); Cu (7.20, 1.77, -1.78); Cu (7.19, 1.79, 1.80); Cu (7.19, 3.57, 0.01); Cu (8.99, -1.78, 0.04); Cu (8.96, -0.02, -1.83); Cu (9.00, 0.02, 1.80); Cu (8.99, 1.80, 0.01); Cu (10.78, -3.62, -0.01); Cu (10.74, -1.81, -1.82); Cu (10.82, -1.78, 1.78); Cu (10.79, 0.01, -0.01); Cu (12.60, -3.60, -1.80); Cu (12.55, -1.79, -0.01); Cu (14.35, -3.58, 0.01); Cu (14.35, -1.77, -1.79); Cu (14.37, -1.78, 1.77); Cu (14.36, 0.00, 0.03); Cu (16.15, -3.62, -1.78); Cu (16.18, -3.53, 1.80); Cu (16.19, -1.82, 0.01); Cu (16.19, 0.02, -1.79); Cu (16.14, -0.00, 1.81); Cu (17.98, -3.58, 0.01); Cu (17.96, -1.78, -1.80); Cu (17.95, -1.83, 1.80)

Relaxed (Å):
Cu 6.05 0.76 -3.24
Cu 3.82 1.29 -2.63
Cu 3.07 0.63 -0.47
Cu 5.51 0.62 -0.84
Cu 3.25 3.08 -1.09
Cu 4.35 2.15 0.82
Cu 5.98 0.71 1.70
Cu 5.52 2.85 -1.85
Cu 5.90 3.17 2.39
Cu 5.00 4.30 0.17
Cu 7.78 0.32 0.20
Cu 7.69 1.64 -1.80
Cu 8.09 1.83 2.13
Cu 6.78 2.64 0.26
Cu 9.20 -1.59 0.14
Cu 9.66 0.26 -1.42
Cu 10.00 0.40 1.29
Cu 9.20 2.35 -0.02
Cu 10.75 -3.33 -0.22
Cu 11.91 0.38 -2.42
Cu 11.07 -1.82 1.85
Cu 11.48 1.58 -0.26
Cu 11.18 -2.10 -2.36
Cu 11.59 -0.95 -0.36
Cu 12.49 -3.67 1.34
Cu 13.54 -1.36 -2.15
Cu 12.48 0.20 1.61
Cu 13.60 0.57 -0.58
Cu 12.92 -3.54 -1.18
Cu 13.46 -1.79 2.65
Cu 13.84 -1.82 0.30
Cu 15.65 -0.57 -0.90
Cu 14.91 -0.01 1.46
Cu 14.68 -4.11 0.58
Cu 15.30 -2.89 -1.39
Cu 16.11 -2.16 0.93


## Starfish cut from potassium bromide, K18Br18

Root-mean-square spreads of the atoms along three axes (Å): as cut 5.4 × 4.6 × 1.8, relaxed 4.5 × 3.3 × 2.4

Energy released: 16.7 eV, ±2%


## Stick-man cut from calcium oxide, Ca17O17

Root-mean-square spreads of the atoms along three axes (Å): as cut 5.7 × 2.5 × 1.1, relaxed 5.5 × 1.4 × 1.3

Energy released: 40.3 eV, ±2%